Conformers, calculated (isolated molecules, atoms numbered as in the SMILES, hydrogens last, machine-learned potential, ±0.4 kJ/mol)

N#CC[C@H]1CC[C@@H](c2ccc(Cl)cc2)C1=O

conformer: shape | ΔE (kJ/mol)
1: C2-C3-C4-C5 -54°; C6-C7-C8-C9 59° | 0.00
2: C2-C3-C4-C5 -53°; C6-C7-C8-C9 -93° | 2.06
3: C2-C3-C4-C5 -52°; C6-C7-C8-C9 -170° | 2.59
4: C2-C3-C4-C5 65°; C6-C7-C8-C9 -68° | 4.90

c1cc2c3c(ccc2nn1)CCN3

conformer: shape; ΔE (kJ/mol)
1: differs in other angles; 0.00
2: differs in other angles; 6.58

CC(=O)C/C=C(/O)Cc1ccncc1

conformer: shape | ΔE (kJ/mol)
1: C1-C2-C4-C5 -159°; C2-C4-C5-C6 106°; C5-C6-O7-H21 0°; C5-C6-C8-C9 -57°; C6-C8-C9-C10 -35° | 0.00
2: C1-C2-C4-C5 -47°; C2-C4-C5-C6 -72°; C5-C6-O7-H21 -2°; C5-C6-C8-C9 106°; C6-C8-C9-C10 -111° | 0.09
3: C1-C2-C4-C5 -86°; C2-C4-C5-C6 118°; C5-C6-O7-H21 1°; C5-C6-C8-C9 -83°; C6-C8-C9-C10 -49° | 1.05
4: C1-C2-C4-C5 -72°; C2-C4-C5-C6 -80°; C5-C6-O7-H21 3°; C5-C6-C8-C9 -88°; C6-C8-C9-C10 -56° | 2.62

CC(=O)C/C=C(\O)Cc1ccncc1

1: C1-C2-C4-C5 -97°; C2-C4-C5-C6 -68°; C5-C6-O7-H21 21°; C5-C6-C8-C9 3°; C6-C8-C9-C10 87°; hydrogen bond O7-H···O3 1.84 Å | 0.00
2: C1-C2-C4-C5 -98°; C2-C4-C5-C6 -67°; C5-C6-O7-H21 22°; C5-C6-C8-C9 -113°; C6-C8-C9-C10 -79°; hydrogen bond O7-H···O3 1.83 Å | 1.14
3: C1-C2-C4-C5 -99°; C2-C4-C5-C6 -68°; C5-C6-O7-H21 21°; C5-C6-C8-C9 -115°; C6-C8-C9-C10 66°; hydrogen bond O7-H···O3 1.83 Å | 2.31
4: C1-C2-C4-C5 -99°; C2-C4-C5-C6 -68°; C5-C6-O7-H21 20°; C5-C6-C8-C9 109°; C6-C8-C9-C10 76°; hydrogen bond O7-H···O3 1.83 Å | 2.54
5: C1-C2-C4-C5 -98°; C2-C4-C5-C6 -68°; C5-C6-O7-H21 21°; C5-C6-C8-C9 -117°; C6-C8-C9-C10 -134°; hydrogen bond O7-H···O3 1.84 Å | 2.69